**Calculated enthalpies of isomers of C7H16FNOSi (gas phase, 298.15 K, from a machine-learned potential, ±2 kJ/mol)**

{"isomer": "CN(C[Si](C)(C)C)C(=O)CF", "delta_h_relative_to_the_lowest_isomer_listed_kj_per_mol": 90}
{"isomer": "CC(=O)NC[C@H](F)[Si](C)(C)C", "delta_h_relative_to_the_lowest_isomer_listed_kj_per_mol": 37}
{"isomer": "CC(=O)N[C@H](F)C[Si](C)(C)C", "delta_h_relative_to_the_lowest_isomer_listed_kj_per_mol": 0}